Computed interaction energies of S[C@@H]1C=CC1 and c1ccsc1, S···S (isolated molecules, molecules kept rigid in the shapes that they have in contact, zero with the same shapes far apart, ±0.1 kcal/mol)

{"distance_angstrom": 3.33, "interaction_energy_kcal_per_mol": -1.8}
{"distance_angstrom": 3.53, "interaction_energy_kcal_per_mol": -3.4}
{"distance_angstrom": 3.73, "interaction_energy_kcal_per_mol": -3.8}
{"distance_angstrom": 3.93, "interaction_energy_kcal_per_mol": -3.6}
{"distance_angstrom": 4.13, "interaction_energy_kcal_per_mol": -3.1}
{"distance_angstrom": 4.43, "interaction_energy_kcal_per_mol": -2.4}
{"distance_angstrom": 4.73, "interaction_energy_kcal_per_mol": -1.8}
{"distance_angstrom": 5.23, "interaction_energy_kcal_per_mol": -1.1}
{"distance_angstrom": 5.73, "interaction_energy_kcal_per_mol": -0.6}
{"distance_angstrom": 6.73, "interaction_energy_kcal_per_mol": -0.2}
{"distance_angstrom": 7.73, "interaction_energy_kcal_per_mol": -0.1}
{"distance_angstrom": 9.73, "interaction_energy_kcal_per_mol": 0.0}